**Bond dissociation enthalpies, calculated (gas phase, 298.15 K, ±2 kJ/mol)**

NCC1C=CC(c2ccco2)C=C1:

| bond | radicals formed | bond dissociation enthalpy (kJ/mol) |
| --- | --- | --- |
| C-H | NCC1C=CC(c2[c]cco2)C=C1 + [H] (hydrogen atom) | 502 |
| C-H | NCC1C=CC(c2cc[c]o2)C=C1 + [H] (hydrogen atom) | 501 |
| C-H | NCC1C=CC(c2c[c]co2)C=C1 + [H] (hydrogen atom) | 501 |
| C-H | NCC1C=[C]C(c2ccco2)C=C1 + [H] (hydrogen atom) | 462 |
| C-H | NCC1[C]=CC(c2ccco2)C=C1 + [H] (hydrogen atom) | 459 |
| N-H | [NH]CC1C=CC(c2ccco2)C=C1 + [H] (hydrogen atom) | 422 |
| C-H | N[CH]C1C=CC(c2ccco2)C=C1 + [H] (hydrogen atom) | 392 |
| C-N | [NH2] (amino radical) + [CH2]C1C=CC(c2ccco2)C=C1 | 370 |
| C-C | NCC1C=C[CH]C=C1 + [c]1ccco1 | 366 |
| C-H | NC[C]1C=CC(c2ccco2)C=C1 + [H] (hydrogen atom) | 324 |
| C-H | NCC1C=C[C](c2ccco2)C=C1 + [H] (hydrogen atom) | 280 |
| C-C | [CH2]N + [CH]1C=CC(c2ccco2)C=C1 | 253 |

Nc1ccc(C2C=CC([SiH3])C=C2)cc1:

| bond | radicals formed | bond dissociation enthalpy (kJ/mol) |
| --- | --- | --- |
| C-H | Nc1[c]cc(C2C=CC([SiH3])C=C2)cc1 + [H] (hydrogen atom) | 473 |
| C-H | Nc1c[c]c(C2C=CC([SiH3])C=C2)cc1 + [H] (hydrogen atom) | 470 |
| C-H | Nc1ccc(C2[C]=CC([SiH3])C=C2)cc1 + [H] (hydrogen atom) | 462 |
| C-H | Nc1ccc(C2C=[C]C([SiH3])C=C2)cc1 + [H] (hydrogen atom) | 458 |
| C-N | [NH2] (amino radical) + [SiH3]C1C=CC(c2cc[c]cc2)C=C1 | 435 |
| Si-H | Nc1ccc(C2C=CC([SiH2])C=C2)cc1 + [H] (hydrogen atom) | 385 |
| N-H | [NH]c1ccc(C2C=CC([SiH3])C=C2)cc1 + [H] (hydrogen atom) | 377 |
| C-C | Nc1cc[c]cc1 + [SiH3]C1C=C[CH]C=C1 | 326 |
| C-H | Nc1ccc(C2C=C[C]([SiH3])C=C2)cc1 + [H] (hydrogen atom) | 315 |
| C-H | Nc1ccc([C]2C=CC([SiH3])C=C2)cc1 + [H] (hydrogen atom) | 289 |
| C-Si | Nc1ccc(C2C=C[CH]C=C2)cc1 + [SiH3] | 259 |

Nc1ccc(C2C=CC(c3cccs3)C=C2)cc1:

| bond | radicals formed | bond dissociation enthalpy (kJ/mol) |
| --- | --- | --- |
| C-H | Nc1ccc(C2C=CC(c3cc[c]s3)C=C2)cc1 + [H] (hydrogen atom) | 491 |
| C-H | Nc1ccc(C2C=CC(c3[c]ccs3)C=C2)cc1 + [H] (hydrogen atom) | 483 |
| C-H | Nc1ccc(C2C=CC(c3c[c]cs3)C=C2)cc1 + [H] (hydrogen atom) | 482 |
| C-H | Nc1[c]cc(C2C=CC(c3cccs3)C=C2)cc1 + [H] (hydrogen atom) | 472 |
| C-H | Nc1c[c]c(C2C=CC(c3cccs3)C=C2)cc1 + [H] (hydrogen atom) | 470 |
| C-H | Nc1ccc(C2C=[C]C(c3cccs3)C=C2)cc1 + [H] (hydrogen atom) | 462 |
| C-H | Nc1ccc(C2[C]=CC(c3cccs3)C=C2)cc1 + [H] (hydrogen atom) | 461 |
| C-N | [NH2] (amino radical) + [c]1ccc(C2C=CC(c3cccs3)C=C2)cc1 | 435 |
| N-H | [NH]c1ccc(C2C=CC(c3cccs3)C=C2)cc1 + [H] (hydrogen atom) | 377 |
| C-C | Nc1ccc(C2C=C[CH]C=C2)cc1 + [c]1cccs1 | 351 |
| C-C | Nc1cc[c]cc1 + [CH]1C=CC(c2cccs2)C=C1 | 335 |
| C-H | Nc1ccc([C]2C=CC(c3cccs3)C=C2)cc1 + [H] (hydrogen atom) | 296 |
| C-H | Nc1ccc(C2C=C[C](c3cccs3)C=C2)cc1 + [H] (hydrogen atom) | 284 |

O=C(O)C1C=CC(C(=O)O)C=C1:

| bond | radicals formed | bond dissociation enthalpy (kJ/mol) |
| --- | --- | --- |
| C-H | O=C(O)C1[C]=CC(C(=O)O)C=C1 + [H] (hydrogen atom) | 465 |
| O-H | [O]C(=O)C1C=CC(C(=O)O)C=C1 + [H] (hydrogen atom) | 462 |
| C-O | O=[C]C1C=CC(C(=O)O)C=C1 + [OH] (hydroxyl radical) | 458 |
| C-H | O=C(O)[C]1C=CC(C(=O)O)C=C1 + [H] (hydrogen atom) | 295 |
| C-C | O=[C]O + O=C(O)C1C=C[CH]C=C1 | 282 |

O=C(O)C1C=CC(Cc2ccccc2)C=C1:

| bond | radicals formed | bond dissociation enthalpy (kJ/mol) |
| --- | --- | --- |
| C-H | O=C(O)C1C=CC(Cc2cc[c]cc2)C=C1 + [H] (hydrogen atom) | 471 |
| C-H | O=C(O)C1C=CC(Cc2c[c]ccc2)C=C1 + [H] (hydrogen atom) | 471 |
| C-H | O=C(O)C1C=CC(Cc2[c]cccc2)C=C1 + [H] (hydrogen atom) | 470 |
| C-H | O=C(O)C1[C]=CC(Cc2ccccc2)C=C1 + [H] (hydrogen atom) | 463 |
| C-H | O=C(O)C1C=[C]C(Cc2ccccc2)C=C1 + [H] (hydrogen atom) | 460 |
| O-H | [O]C(=O)C1C=CC(Cc2ccccc2)C=C1 + [H] (hydrogen atom) | 456 |
| C-O | O=[C]C1C=CC(Cc2ccccc2)C=C1 + [OH] (hydroxyl radical) | 454 |
| C-C | [CH2]C1C=CC(C(=O)O)C=C1 + [c]1ccccc1 (phenyl radical) | 437 |
| C-H | O=C(O)C1C=CC([CH]c2ccccc2)C=C1 + [H] (hydrogen atom) | 373 |
| C-H | O=C(O)C1C=C[C](Cc2ccccc2)C=C1 + [H] (hydrogen atom) | 317 |
| C-H | O=C(O)[C]1C=CC(Cc2ccccc2)C=C1 + [H] (hydrogen atom) | 291 |
| C-C | O=[C]O + [CH]1C=CC(Cc2ccccc2)C=C1 | 280 |
| C-C | O=C(O)C1C=C[CH]C=C1 + [CH2]c1ccccc1 (benzyl radical) | 226 |

O=C(O)C1C=CC(S)C=C1:

| bond | radicals formed | bond dissociation enthalpy (kJ/mol) |
| --- | --- | --- |
| C-H | O=C(O)C1C=[C]C(S)C=C1 + [H] (hydrogen atom) | 466 |
| C-H | O=C(O)C1[C]=CC(S)C=C1 + [H] (hydrogen atom) | 465 |
| O-H | [O]C(=O)C1C=CC(S)C=C1 + [H] (hydrogen atom) | 458 |
| C-O | O=[C]C1C=CC(S)C=C1 + [OH] (hydroxyl radical) | 454 |
| S-H | O=C(O)C1C=CC([S])C=C1 + [H] (hydrogen atom) | 369 |
| C-H | O=C(O)C1C=C[C](S)C=C1 + [H] (hydrogen atom) | 311 |
| C-H | O=C(O)[C]1C=CC(S)C=C1 + [H] (hydrogen atom) | 288 |
| C-C | O=[C]O + SC1C=C[CH]C=C1 | 273 |
| C-S | O=C(O)C1C=C[CH]C=C1 + [SH] (sulfanyl radical) | 215 |